Effects of one substituent (calculated, gas phase, 298.15 K, ±2 kJ/mol):

**Bond dissociation enthalpy**

substituent,molecule,product,bond dissociation enthalpy (kJ/mol)
isopropenyl,C=C(C)CC(NC(C)=O)OC(C)=O,C=C(C)C[CH]NC(C)=O + CC([O])=O,351
difluoromethyl,CC(=O)NC(CC(F)F)OC(C)=O,CC(=O)N[CH]CC(F)F + CC([O])=O,354
formyl,CC(=O)NC(CC=O)OC(C)=O,CC(=O)N[CH]CC=O + CC([O])=O,356
acetyl,CC(=O)CC(NC(C)=O)OC(C)=O,CC(=O)C[CH]NC(C)=O + CC([O])=O,357
trimethylsilyl,CC(=O)NC(C[Si](C)(C)C)OC(C)=O,CC(=O)N[CH]C[Si](C)(C)C + CC([O])=O,359
H,CC(=O)NC(C)OC(C)=O,C[CH]NC(C)=O + CC([O])=O,361

**Hydration of the carbonyl group with O**

substituent,molecule,product,reaction enthalpy (kJ/mol)
nitro,CC(CC=O)C[N+](=O)[O-],CC(CC(O)O)C[N+](=O)[O-],-31
formyl,CC(CC=O)CC=O,CC(CC=O)CC(O)O,-30
vinyl,C=CCC(C)CC=O,C=CCC(C)CC(O)O,-28
silyl,CC(C[SiH3])CC=O,CC(C[SiH3])CC(O)O,-28
ethyl,CCCC(C)CC=O,CCCC(C)CC(O)O,-26
ethynyl,C#CCC(C)CC=O,C#CCC(C)CC(O)O,-26
mercapto,CC(CS)CC=O,CC(CS)CC(O)O,-25
hydroxymethyl,CC(CC=O)CCO,CC(CCO)CC(O)O,-18